# Computed vibrations (gas phase, harmonic)

## COC[C@H]1CC[C@H](CCO)CC1, C10H20O2

Frequencies (harmonic, cm-1): 40, 46, 72, 99, 117, 174, 198, 227, 235, 260, 283, 292, 325, 350, 411, 426, 466, 498, 541, 684, 771, 800, 813, 888, 906, 924, 934, 960, 986, 1009, 1042, 1061, 1081, 1087, 1099, 1114, 1141, 1143, 1170, 1182, 1198, 1208, 1231, 1239, 1264, 1278, 1279, 1285, 1313, 1327, 1340, 1345, 1351, 1385, 1392, 1401, 1409, 1414, 1422, 1455, 1476, 1481, 1486, 1493, 1496, 1499, 1507, 1510, 1525, 1533, 2959, 2989, 2994, 2995, 2996, 2998, 3008, 3019, 3027, 3029, 3034, 3042, 3045, 3059, 3071, 3072, 3076, 3081, 3136, 3859
Zero-point energy: 184.3 kcal/mol
Entropy at 298.15 K (vibrations below 60 cm^-1 counted as 60): 479.4 J/(mol K)
Rotational constants (GHz): 2.091, 0.375, 0.359

## COC[C@H]1CC[C@@H](COC)CC1, C10H20O2

Frequencies (harmonic, cm-1): 44, 77, 87, 94, 102, 134, 189, 218, 235, 236, 260, 301, 346, 366, 391, 436, 455, 475, 571, 738, 771, 795, 834, 896, 947, 956, 959, 981, 1002, 1021, 1033, 1082, 1113, 1122, 1127, 1147, 1170, 1179, 1182, 1189, 1201, 1211, 1223, 1242, 1256, 1282, 1292, 1300, 1324, 1346, 1370, 1380, 1386, 1392, 1400, 1416, 1426, 1430, 1479, 1480, 1483, 1491, 1492, 1499, 1499, 1507, 1511, 1512, 1525, 1526, 2956, 2957, 2989, 2990, 2991, 2992, 3005, 3007, 3014, 3024, 3031, 3042, 3045, 3045, 3060, 3063, 3088, 3100, 3135, 3135
Zero-point energy: 184.1 kcal/mol
Entropy at 298.15 K (vibrations below 60 cm^-1 counted as 60): 479.4 J/(mol K)
Rotational constants (GHz): 1.533, 0.471, 0.432

## COC[C@H]1CC[C@H](COC)CC1, C10H20O2

Frequencies (harmonic, cm-1): 40, 74, 82, 92, 105, 144, 163, 226, 231, 241, 258, 268, 334, 373, 395, 424, 453, 469, 550, 625, 796, 809, 854, 914, 946, 948, 976, 992, 1001, 1041, 1046, 1081, 1093, 1132, 1141, 1157, 1178, 1180, 1187, 1189, 1199, 1222, 1240, 1241, 1256, 1271, 1283, 1300, 1320, 1329, 1344, 1349, 1388, 1388, 1404, 1411, 1430, 1430, 1481, 1481, 1487, 1491, 1498, 1499, 1499, 1506, 1511, 1512, 1525, 1526, 2956, 2956, 2990, 2990, 2991, 2992, 3003, 3004, 3006, 3010, 3020, 3024, 3043, 3044, 3063, 3065, 3095, 3096, 3137, 3139
Zero-point energy: 183.9 kcal/mol
Entropy at 298.15 K (vibrations below 60 cm^-1 counted as 60): 481.8 J/(mol K)
Rotational constants (GHz): 3.417, 0.320, 0.302

## COC[C@H]1CC[C@@H](N(C)C)CC1, C10H21NO

Frequencies (harmonic, cm-1): 48, 53, 89, 102, 138, 180, 221, 232, 239, 243, 308, 345, 376, 387, 412, 434, 451, 477, 520, 568, 665, 798, 814, 826, 892, 916, 952, 973, 989, 1009, 1024, 1060, 1068, 1090, 1110, 1118, 1123, 1146, 1165, 1176, 1184, 1196, 1208, 1233, 1248, 1263, 1276, 1300, 1308, 1323, 1344, 1366, 1372, 1381, 1392, 1396, 1413, 1430, 1440, 1473, 1480, 1482, 1488, 1496, 1499, 1500, 1502, 1511, 1515, 1516, 1526, 1534, 2897, 2929, 2936, 2958, 2989, 2991, 3010, 3025, 3030, 3035, 3041, 3042, 3072, 3084, 3087, 3094, 3096, 3098, 3133, 3134, 3136
Zero-point energy: 191.8 kcal/mol
Entropy at 298.15 K (vibrations below 60 cm^-1 counted as 60): 472.9 J/(mol K)
Rotational constants (GHz): 1.837, 0.452, 0.429